# Calculated enthalpies of isomers (isolated molecules, 298.15 K, from a machine-learned potential, ±0.3 kcal/mol)

## C6H9NO

isomer        enthalpy above the lowest of these (kcal/mol)
N#CC/C=C\CCO  1.5
N#CC/C=C/CCO  0.0

## C20H27NO3

isomer                                                    enthalpy above the lowest of these (kcal/mol)
CCOc1ccc(/N=C\[C@@]23CCCC[C@H]2C[C@@H](C(=O)O)C3)c(C)c1   9.5
CCOc1ccc(/N=C\[C@@]23CCCC[C@@H]2C[C@H](C(=O)O)C3)c(C)c1   6.6
CCOc1ccc(/N=C/[C@@]23CCCC[C@@H]2C[C@@H](C(=O)O)C3)c(C)c1  1.1
CCOc1ccc(/N=C/[C@@]23CCCC[C@@H]2C[C@H](C(=O)O)C3)c(C)c1   0.0